# Calculated vibrations (gas phase, harmonic)

## C=C(/C=C/CC)CF, C7H11F

Harmonic vibrations (cm^-1): 57, 86, 125, 149, 180, 236, 297, 351, 363, 464, 512, 609, 715, 785, 853, 871, 921, 924, 988, 994, 1050, 1053, 1093, 1099, 1154, 1272, 1284, 1313, 1324, 1338, 1365, 1414, 1439, 1450, 1490, 1506, 1510, 1513, 1666, 1707, 3030, 3039, 3045, 3076, 3092, 3115, 3122, 3137, 3145, 3160, 3262
Zero-point energy: 4.448 eV
Entropy at 298.15 K (vibrations below 60 cm^-1 counted as 60): 396.4 J/(mol K)
Rotational constants (GHz): 4.609, 0.829, 0.738

## CS(=O)(=O)N1CCO[C@@H](Cl)C1, C5H10ClNO3S

Harmonic vibrations (cm^-1): 34, 60, 115, 178, 207, 239, 275, 302, 323, 340, 376, 434, 468, 505, 521, 536, 613, 672, 778, 802, 860, 939, 966, 984, 990, 1003, 1048, 1108, 1139, 1173, 1193, 1244, 1260, 1291, 1304, 1363, 1366, 1376, 1390, 1406, 1410, 1424, 1461, 1466, 1488, 1499, 1504, 3015, 3030, 3051, 3063, 3135, 3138, 3142, 3159, 3166, 3180
Zero-point energy: 4.495 eV
Entropy at 298.15 K (vibrations below 60 cm^-1 counted as 60): 432.3 J/(mol K)
Rotational constants (GHz): 1.419, 0.662, 0.570

## COC(=O)[C@@H]1CCC[C@@H]1O, C7H12O3

Harmonic vibrations (cm^-1): 27, 66, 115, 156, 165, 178, 269, 309, 340, 385, 437, 588, 660, 703, 724, 779, 815, 864, 887, 910, 959, 969, 1023, 1027, 1063, 1068, 1133, 1185, 1194, 1214, 1219, 1231, 1248, 1286, 1295, 1319, 1338, 1351, 1380, 1402, 1442, 1481, 1486, 1495, 1497, 1508, 1517, 1766, 3028, 3056, 3064, 3069, 3070, 3079, 3112, 3123, 3135, 3152, 3184, 3749
Zero-point energy: 5.164 eV
Entropy at 298.15 K (vibrations below 60 cm^-1 counted as 60): 414.8 J/(mol K)
Rotational constants (GHz): 2.785, 0.876, 0.746

## C#Cc1c(S(=O)(=O)N(CSC)c2ncsn2)ncn1C(F)(F)F, C10H8F3N5O2S3

Harmonic vibrations (cm^-1): 16, 23, 23, 42, 50, 60, 74, 84, 109, 115, 128, 143, 154, 195, 201, 214, 247, 261, 298, 308, 325, 358, 390, 399, 414, 428, 437, 449, 505, 546, 562, 587, 589, 625, 640, 642, 672, 676, 685, 700, 712, 724, 746, 766, 786, 799, 849, 853, 854, 876, 912, 979, 981, 1007, 1083, 1105, 1108, 1195, 1224, 1251, 1255, 1258, 1265, 1314, 1319, 1332, 1357, 1367, 1378, 1418, 1422, 1446, 1465, 1475, 1491, 1517, 1544, 1577, 2186, 3048, 3104, 3141, 3150, 3178, 3233, 3284, 3460
Zero-point energy: 5.280 eV
Entropy at 298.15 K (vibrations below 60 cm^-1 counted as 60): 657.1 J/(mol K)
Rotational constants (GHz): 0.366, 0.139, 0.121

## N#CC(=O)CB(O)O, C3H4BNO3

Harmonic vibrations (cm^-1): 12, 76, 127, 229, 238, 340, 383, 395, 519, 576, 607, 619, 740, 798, 847, 874, 1032, 1073, 1096, 1171, 1299, 1401, 1417, 1468, 1748, 2268, 3031, 3073, 3762, 3854
Zero-point energy: 2.174 eV
Entropy at 298.15 K (vibrations below 60 cm^-1 counted as 60): 377.1 J/(mol K)
Rotational constants (GHz): 5.014, 1.096, 0.905

## O=C(OCCOC1Cc2ccccc2C1)[C@@H]1CC[C@@H]2CCC[C@@H]21, C20H26O3

Harmonic vibrations (cm^-1): 12, 24, 42, 45, 60, 76, 88, 120, 141, 165, 197, 202, 217, 246, 262, 294, 297, 312, 347, 376, 406, 420, 430, 464, 484, 513, 530, 544, 556, 577, 592, 622, 679, 722, 724, 756, 778, 782, 802, 831, 858, 863, 873, 879, 893, 909, 912, 917, 927, 934, 940, 952, 968, 998, 999, 1018, 1033, 1036, 1039, 1047, 1052, 1066, 1082, 1090, 1095, 1123, 1130, 1137, 1149, 1150, 1171, 1176, 1194, 1201, 1205, 1214, 1230, 1232, 1239, 1243, 1246, 1267, 1276, 1285, 1298, 1310, 1319, 1326, 1330, 1332, 1334, 1343, 1353, 1355, 1359, 1362, 1378, 1384, 1411, 1423, 1429, 1481, 1490, 1493, 1494, 1497, 1498, 1500, 1505, 1508, 1514, 1516, 1630, 1659, 1790, 3018, 3023, 3024, 3032, 3035, 3038, 3039, 3047, 3057, 3058, 3060, 3062, 3083, 3093, 3096, 3099, 3106, 3107, 3108, 3110, 3113, 3118, 3172, 3178, 3189, 3202
Zero-point energy: 11.647 eV
Entropy at 298.15 K (vibrations below 60 cm^-1 counted as 60): 610.7 J/(mol K)
Rotational constants (GHz): 0.312, 0.251, 0.161